Reaction enthalpies from bond strengths (calculated, gas phase, 298.15 K, bond dissociation enthalpies in kJ/mol, from a machine-learned potential, ±2 kJ/mol)

O=CN1CCC(CO)CC1=O + C (methane) -> CC=O (acetaldehyde) + O=C1CC(CO)CCN1: ΔH 50.1 kJ/mol
  broken: C-N in O=CN1CCC(CO)CC1=O 416.0, C-H in C (methane) 438.0
  formed: C-C in CC=O (acetaldehyde) 353.0, N-H in O=C1CC(CO)CCN1 450.9

COOC=CCC(C)C + C (methane) -> CC=COOC + CC(C)C (isobutane): ΔH 12.0 kJ/mol
  broken: C-C in COOC=CCC(C)C 431.4, C-H in C (methane) 438.0
  formed: C-C in CC=COOC 431.6, C-H in CC(C)C (isobutane) 425.8

CSC1C=C1 + O (water) -> CSC1C=C1O + [H][H] (hydrogen): ΔH 72.5 kJ/mol
  broken: C-H in CSC1C=C1 445.1, O-H in O (water) 496.4
  formed: C-O in CSC1C=C1O 433.6, H-H in [H][H] (hydrogen) 435.4

CSc1ccncc1Cc1ccccc1 + [H][H] (hydrogen) -> CSc1ccncc1 + Cc1ccccc1 (toluene): ΔH -27.2 kJ/mol
  broken: C-C in CSc1ccncc1Cc1ccccc1 383.6, H-H in [H][H] (hydrogen) 435.4
  formed: C-H in CSc1ccncc1 471.5, C-H in Cc1ccccc1 (toluene) 374.7

COC(=O)c1cccc(SC)c1 + BrBr (bromine) -> CSc1cccc(C(=O)OCBr)c1 + Br (hydrogen bromide): ΔH -38.6 kJ/mol
  broken: C-H in COC(=O)c1cccc(SC)c1 414.8, Br-Br in BrBr (bromine) 192.5
  formed: C-Br in CSc1cccc(C(=O)OCBr)c1 281.2, H-Br in Br (hydrogen bromide) 364.7